Distorted molecules, calculated positions (pm) and forces (nN, ±0.014). Atoms in the order of the SMILES, hydrogens last

OCCSCS

Energy above the relaxed shape: 127 zJ

atom	x (pm)	y (pm)	z (pm)	Fx (nN)	Fy (nN)	Fz (nN)
O1	-162.3	-189.5	-30.8	-2.113	-4.859	-10.760
C2	-110.8	-117.7	61.4	6.148	5.669	5.673
C3	-107.5	33.2	28.4	0.621	-0.018	1.316
S4	-8.0	73.1	-118.7	-2.673	-0.549	-0.343
C5	154.1	50.5	-58.2	2.992	-0.541	-2.843
S6	205.0	167.2	67.5	1.160	-2.853	2.448
H7	-110.0	-173.2	-118.2	-2.359	-0.640	3.606
H8	-162.8	-128.9	153.8	-1.228	-0.161	1.040
H9	-7.5	-151.0	86.3	-0.113	0.461	0.031
H10	-63.3	91.7	111.7	-0.581	-0.543	-0.602
H11	-211.1	63.7	13.6	0.314	0.452	-0.490
H12	179.8	-49.9	-24.8	-0.576	-0.035	0.522
H13	214.8	58.7	-155.8	-0.934	0.332	2.474
H14	183.0	267.9	-5.1	-0.656	3.285	-2.071

N[C@@](O)(CF)Cc1cccs1

Energy above the relaxed shape: 98 zJ

atom	x (pm)	y (pm)	z (pm)	Fx (nN)	Fy (nN)	Fz (nN)
N1	-15.0	-185.9	2.7	0.042	-0.053	0.096
C2	-100.9	-85.9	-55.8	0.048	-0.437	-0.221
O3	-71.2	-74.2	-193.9	3.124	-6.704	-2.427
C4	-244.7	-134.2	-45.7	0.067	-0.036	-0.004
F5	-281.0	-149.8	87.6	-0.031	-0.005	0.045
C6	-87.5	54.8	3.5	0.044	0.059	-0.053
C7	53.9	101.6	14.9	0.026	0.008	0.023
C8	123.7	125.0	130.4	0.047	0.038	-0.051
C9	257.1	168.8	107.7	-0.036	-0.022	-0.050
C10	286.2	177.7	-25.4	0.000	0.012	0.035
S11	152.9	132.1	-122.7	-0.011	-0.016	-0.015
H12	74.5	-145.4	27.7	-0.011	-0.002	-0.015
H13	-56.7	-223.1	87.1	0.004	-0.005	0.052
H14	-26.5	-176.0	-224.7	-3.259	7.150	2.543
H15	-254.2	-230.9	-94.8	0.005	0.008	-0.002
H16	-311.7	-61.8	-91.5	-0.026	0.024	-0.005
H17	-131.5	54.3	103.3	-0.013	-0.010	-0.021
H18	-146.2	122.7	-58.7	0.005	0.007	0.004
H19	79.7	112.6	228.3	-0.021	-0.012	0.036
H20	327.4	192.6	186.0	0.019	0.005	0.024
H21	379.0	207.6	-71.2	-0.022	-0.010	0.007

C[SiH2]C[N+](=O)[O-]

Energy above the relaxed shape: 19 zJ

atom	x (pm)	y (pm)	z (pm)	Fx (nN)	Fy (nN)	Fz (nN)
C1	41.0	157.3	79.0	-0.405	-0.557	-1.083
Si2	-80.4	15.6	71.4	-1.035	0.625	-1.226
C3	-2.4	-132.3	-18.4	-0.093	0.264	-0.834
N4	41.0	-90.0	-156.3	-3.967	-2.286	-1.185
O5	149.7	-43.0	-170.6	2.349	1.233	-0.028
O6	-41.4	-109.0	-249.0	1.440	0.549	1.959
H7	66.7	192.0	-22.7	-0.148	-0.231	0.812
H8	-6.1	237.7	133.2	-0.061	0.646	0.262
H9	131.7	127.7	130.4	0.273	-0.010	0.098
H10	-208.6	53.6	-4.6	1.410	-0.364	0.810
H11	-116.7	-34.6	203.8	-0.055	-0.092	0.402
H12	-74.0	-213.5	-32.2	0.243	0.243	0.059
H13	86.9	-166.3	33.3	0.049	-0.018	-0.048

FC(F)(F)O/C=C/C=C/c1ccncc1

Energy above the relaxed shape: 222 zJ

atom	x (pm)	y (pm)	z (pm)	Fx (nN)	Fy (nN)	Fz (nN)
F1	-156.5	502.5	-333.5	1.405	0.129	-1.367
C2	-97.3	382.9	-330.1	-1.041	1.126	-2.640
F3	-160.8	302.5	-415.1	-0.128	-0.117	-1.363
F4	30.9	385.0	-367.9	-0.363	1.009	-0.339
O5	-113.1	343.2	-209.6	0.979	-4.633	6.420
C6	-67.3	209.8	-181.1	-1.610	3.147	2.912
C7	-63.2	165.1	-54.4	-1.086	7.166	2.482
C8	-19.1	38.1	-17.8	0.947	-3.536	-2.029
C9	-3.7	-5.2	107.3	0.806	-4.505	-2.122
C10	36.0	-144.3	145.8	0.183	2.627	4.717
C11	54.4	-167.9	290.0	1.563	-6.289	-5.823
C12	98.9	-297.9	325.5	-0.384	0.112	0.559
N13	125.9	-404.3	237.8	-0.891	2.269	4.705
C14	99.6	-377.3	115.4	0.839	0.790	-5.741
C15	61.4	-250.2	65.1	-1.061	-0.720	-5.083
H16	-46.5	151.1	-263.2	0.638	-1.623	-2.702
H17	-83.5	245.6	34.4	0.493	-3.266	-3.698
H18	2.3	-31.4	-102.3	-0.120	0.808	1.134
H19	-31.1	56.2	184.2	-0.744	2.494	3.192
H20	40.7	-95.3	360.5	-0.656	2.721	2.629
H21	110.4	-322.8	433.4	0.130	0.351	-1.610
H22	123.1	-451.8	34.6	-0.578	0.620	1.845
H23	45.5	-237.8	-51.0	0.678	-0.683	3.921

COC(=O)COCC(C)C

Energy above the relaxed shape: 260 zJ

atom	x (pm)	y (pm)	z (pm)	Fx (nN)	Fy (nN)	Fz (nN)
C1	-355.5	-237.5	-56.7	-1.232	0.488	4.507
O2	-245.1	-230.1	36.6	0.955	0.566	-0.052
C3	-140.0	-148.0	-8.4	-3.585	-9.130	11.069
O4	-144.8	-103.6	-110.0	0.331	7.564	-13.933
C5	-29.3	-156.1	85.9	3.471	-2.760	3.974
O6	84.4	-83.9	36.9	-2.470	-0.769	2.915
C7	59.9	50.1	67.3	0.541	4.714	-5.543
C8	181.3	133.7	14.9	3.604	-4.302	3.589
C9	213.2	109.4	-130.7	-4.420	-3.879	2.966
C10	167.8	274.9	49.9	0.564	3.184	0.598
H11	-330.6	-276.5	-150.5	1.046	-0.602	-2.146
H12	-399.5	-137.9	-62.0	-0.153	-0.315	-0.601
H13	-425.5	-306.3	-5.1	0.514	0.782	-0.766
H14	5.3	-266.7	96.2	-1.284	2.876	-0.586
H15	-65.1	-128.4	193.5	1.266	-0.200	-2.939
H16	44.6	79.3	170.6	-0.304	-1.057	0.642
H17	-28.2	90.0	0.3	1.686	-1.231	2.324
H18	274.4	94.6	79.3	-2.812	0.855	-2.073
H19	216.5	2.2	-148.0	0.485	-0.018	-0.223
H20	295.7	155.9	-162.2	5.403	2.654	-1.581
H21	133.1	145.3	-187.5	-2.226	0.991	-1.708
H22	253.9	335.0	17.0	-0.042	-0.550	0.329
H23	85.6	320.9	-0.2	-1.495	0.459	-0.754
H24	153.2	294.6	156.3	0.158	-0.316	-0.014

O=C(/C=C/F)CB(O)O

Energy above the relaxed shape: 229 zJ

atom	x (pm)	y (pm)	z (pm)	Fx (nN)	Fy (nN)	Fz (nN)
O1	79.3	-137.7	-25.1	-1.954	4.375	3.095
C2	33.6	-34.9	39.2	3.033	-6.890	-3.350
C3	0.3	-49.9	179.3	-2.171	7.178	2.736
C4	20.3	-158.0	252.2	0.728	0.188	-7.568
F5	-21.6	-172.0	367.8	-1.691	-0.790	7.096
C6	15.7	91.2	-32.6	-1.870	4.338	3.480
B7	-25.5	91.9	-178.6	2.554	-7.846	-2.956
O8	-89.2	192.4	-231.4	-2.172	2.149	-7.451
O9	10.3	-24.3	-257.1	-3.324	7.416	-1.903
H10	-44.4	46.8	234.2	1.560	-3.684	-2.070
H11	52.9	-242.9	198.1	1.095	-1.851	0.184
H12	108.2	151.4	-31.4	-0.077	-0.500	0.418
H13	-60.3	157.3	21.7	1.713	-1.228	-0.651
H14	-100.0	175.9	-335.5	0.482	0.907	5.707
H15	39.4	-88.5	-199.2	2.097	-3.760	3.232